Computed reaction thermochemistry (gas phase, 298.15 K, ±0.02 to 0.05 eV)

reaction: ΔH (eV)
- COc1nnc(S(C)=O)s1 + O (water) = COc1nnc(SC)s1 + OO (hydrogen peroxide): 2.021
- COc1nnc(SCCl)s1 + Cl (hydrogen chloride) = COc1nnc(SC)s1 + ClCl (chlorine): 1.069
- ClCOc1nnc[nH]1 + Cl (hydrogen chloride) = COc1nnc[nH]1 + ClCl (chlorine): 1.213
- COc1nnc([N+](=O)[O-])[nH]1 + O (water) = COc1nnc[nH]1 + O[N+](=O)[O-] (nitric acid): 1.019
- COc1nncc(N=Cn2nc(Br)cc2Cl)c1C(O)(Cl)S(N)(=O)=O + Cl (hydrogen chloride) = COc1nncc(N=Cn2ccc(Br)n2)c1C(O)(Cl)S(N)(=O)=O + ClCl (chlorine): 0.949
- COc1nncc(N=Cn2cc(Cl)c(Br)n2)c1C(O)(Cl)S(N)(=O)=O + Cl (hydrogen chloride) = COc1nncc(N=Cn2ccc(Br)n2)c1C(O)(Cl)S(N)(=O)=O + ClCl (chlorine): 0.932
- CS(=O)(=O)c1cnnc(OCCl)n1 + Cl (hydrogen chloride) = COc1nncc(S(C)(=O)=O)n1 + ClCl (chlorine): 1.201
- COc1nnc(Cl)c(S(C)(=O)=O)n1 + Cl (hydrogen chloride) = COc1nncc(S(C)(=O)=O)n1 + ClCl (chlorine): 1.080
- COc1nncc([N+](=O)[O-])c1C + O (water) = COc1nnccc1C + O[N+](=O)[O-] (nitric acid): 1.044
- COc1nnc([N+](=O)[O-])cc1C + O (water) = COc1nnccc1C + O[N+](=O)[O-] (nitric acid): 1.165
- COc1nncn1CCl + Cl (hydrogen chloride) = COc1nncn1C + ClCl (chlorine): 1.164
- COc1nnc([N+](=O)[O-])n1C + O (water) = COc1nncn1C + O[N+](=O)[O-] (nitric acid): 1.000
- COc1nncn1C=CC1C(N(C)C(F)F)CSC1(F)C(C)=O = COc1nncn1C#CC1C(N(C)C(F)F)CSC1(F)C(C)=O + [H][H] (hydrogen): 2.196
- COc1nncn1C#CC1C(N(C)C(F)F)CSC1(F)C(C)(O)C#N = COc1nncn1C#CC1C(N(C)C(F)F)CSC1(F)C(C)=O + C#N (hydrogen cyanide): 0.425
- COc1nncnc1C(O)Cl + Cl (hydrogen chloride) = COc1nncnc1CO + ClCl (chlorine): 1.346
- COc1nnc(Cl)nc1CO + Cl (hydrogen chloride) = COc1nncnc1CO + ClCl (chlorine): 1.196